**Calculated tautomeric equilibria (isolated molecules, 298.15 K, from a machine-learned potential, ±1.7 kJ/mol)**

tautomer A: tautomer B | ΔH (A to B) (kJ/mol) | ΔG (A to B) (kJ/mol)
OC=C1C=C(O)NCC1: O=CC1CCNC(=O)C1 | -98.6 | -99.5
O=CC1C=C(O)NCC1: O=CC1CCNC(=O)C1 | -81.9 | -83.1
OC=C1CCN=C(O)C1: O=CC1CCNC(=O)C1 | -70.0 | -71.4
O=C1CC(=CO)CCN1: O=CC1CCNC(=O)C1 | -29.5 | -29.8